Isomers of C11H21FN2O4, computed (isolated molecules, 298.15 K, ±0.3 kcal/mol):

isomer                                             enthalpy above the lowest of these (kcal/mol)
CN[C@@H](O)[C@@H](O)O[C@]1(CC/C=N\O)CC[C@H](F)C1   2.0
CN[C@@H](O)[C@@H](O)O[C@]1(CC/C=N/O)CC[C@H](F)C1   1.6
CN[C@@H](O)[C@H](O)O[C@@]1(CC/C=N\O)CC[C@H](F)C1   1.5
CN[C@@H](O)[C@H](O)O[C@@]1(CC/C=N/O)CC[C@@H](F)C1  0.0